**Computed isomers (isolated molecules, 298.15 K)**

**C8H16N2O2S (±0.01 eV)**

isomer	relative enthalpy (eV)
C[S@](=O)[C@@H](N)C(=O)NCC1CCC1	0.000
C[S@](=O)[C@H](N)C(=O)NCC1CCC1	0.094

**C13H25N3O4 (±0.013 eV)**

isomer	relative enthalpy (eV)
CN(C)[C@]12C[C@H](CO)[C@@H](NC=O)C[C@H]1C[C@@](N)(O)CO2	0.000
CN(C)[C@]12C[C@H](CO)[C@H](NC=O)C[C@H]1C[C@](N)(O)CO2	0.116
CN(C)[C@]12C[C@H](CO)[C@H](NC=O)C[C@@H]1C[C@](N)(O)CO2	0.303
CN(C)[C@]12C[C@H](CO)[C@H](NC=O)C[C@@H]1C[C@@](N)(O)CO2	0.376

**C12H19N5O2 (±0.013 eV)**

isomer	relative enthalpy (eV)
COc1nncc(NC(=O)N[C@H]2CCC[C@@H](C)C2)n1	0.000
COc1nncc(NC(=O)N[C@H]2CCC[C@H](C)C2)n1	0.158

**C18H23NOS (±0.04 eV)**

isomer	relative enthalpy (eV)
O=C(N[C@H]1CC[C@H]2CCC[C@H]3S[C@H]3[C@H]2C1)c1ccccc1	0.000
c1cc2c[nH]cc2cc1OC[C@H]1CC[C@@H]2SCCC[C@H]2C1	0.331
CC(C)(C)[C@]1(OCc2cc3ccccc3cn2)CCSC1	0.359
C=Cc1cc(SC)ccc1NC(=O)[C@H]1CCC[C@H]2CC[C@H]21	0.975

**C4H7F2N (±0.007 eV)**

isomer	relative enthalpy (eV)
C/N=C/CC(F)F	0.000
C/N=C\CC(F)F	0.200

**C11H16O (±0.02 eV)**

isomer	relative enthalpy (eV)
C=C[C@H]1CCC(=O)[C@@H](C2CC2)C1	0.000
C#C[C@H]1CCC(=O)[C@H](C(C)C)C1	0.143
C#C[C@H]1C[C@H](C(C)C)CCC1=O	0.233

**C6H11BO4 (±0.009 eV)**

isomer	relative enthalpy (eV)
CC[C@H]1COC(=O)[C@@H]1B(O)O	0.000
CC[C@H]1COC(=O)[C@H]1B(O)O	0.046

**C7H10BrF3 (±0.009 eV)**

isomer	relative enthalpy (eV)
FC(F)(F)[C@@H]1CC[C@@H](Br)CC1	0.000
FC(F)(F)[C@@H]1CC[C@H](Br)CC1	0.004